Enthalpies of isomers (computed, isolated molecules, 298.15 K):

C11H12FNO3 (±0.3 kcal/mol)

isomer: relative enthalpy (kcal/mol)
O=C(Cc1ccc(F)cc1)O/N=C/CCO: 0.0
O=C(Cc1ccc(F)cc1)O/N=C\CCO: 1.1

C11H11NO2 (±0.6 kcal/mol)

CC(=O)Oc1cccc(CCC#N)c1: 0.0
O=C1N[C@@H](c2ccccc2)[C@@H]1[C@H]1CO1: 35.9